Computed enthalpies of homolysis (isolated molecules, 298.15 K, ±1.9 kJ/mol)

**CCNC(=O)OC[N+](=O)[O-]**

bond	radicals formed	enthalpy of homolysis (kJ/mol)
N-H	CC[N]C(=O)OC[N+](=O)[O-] + hydrogen atom, [H]	457
C-N	CC[NH] + O=[C]OC[N+](=O)[O-]	448
C-H	[CH2]CNC(=O)OC[N+](=O)[O-] + hydrogen atom, [H]	429
C-O	CCN[C]=O + [O]C[N+](=O)[O-]	418
C-H	CCNC(=O)O[CH][N+](=O)[O-] + hydrogen atom, [H]	416
C-N	ethyl radical, [CH2]C + [NH]C(=O)OC[N+](=O)[O-]	413
C-H	C[CH]NC(=O)OC[N+](=O)[O-] + hydrogen atom, [H]	395
C-O	CCNC([O])=O + [CH2][N+](=O)[O-]	372
C-C	methyl radical, [CH3] + [CH2]NC(=O)OC[N+](=O)[O-]	357
C-N	[CH2]OC(=O)NCC + O=[N+][O-]	251

**CCOC(=O)NC**

bond	radicals formed	enthalpy of homolysis (kJ/mol)
N-H	CCOC(=O)[N]C + hydrogen atom, [H]	448
C-H	[CH2]COC(=O)NC + hydrogen atom, [H]	430
C-N	CCO[C]=O + C[NH]	423
C-O	CC[O] + CN[C]=O	416
C-H	C[CH]OC(=O)NC + hydrogen atom, [H]	408
C-N	CCOC([NH])=O + methyl radical, [CH3]	396
C-H	[CH2]NC(=O)OCC + hydrogen atom, [H]	393
C-C	methyl radical, [CH3] + [CH2]OC(=O)NC	376
C-O	ethyl radical, [CH2]C + CNC([O])=O	374

**CCOC(=O)NCBr**

bond	radicals formed	enthalpy of homolysis (kJ/mol)
N-H	CCOC(=O)[N]CBr + hydrogen atom, [H]	458
C-H	[CH2]COC(=O)NCBr + hydrogen atom, [H]	431
C-N	CCO[C]=O + [NH]CBr	426
C-O	CC[O] + O=[C]NCBr	426
C-H	C[CH]OC(=O)NCBr + hydrogen atom, [H]	416
C-H	CCOC(=O)N[CH]Br + hydrogen atom, [H]	405
C-N	CCOC([NH])=O + [CH2]Br	404
C-O	ethyl radical, [CH2]C + [O]C(=O)NCBr	383
C-C	methyl radical, [CH3] + [CH2]OC(=O)NCBr	380
C-Br	[CH2]NC(=O)OCC + bromine atom, [Br]	274